Enthalpies of isomers, calculated (isolated molecules, 298.15 K)

C7H12O2 (±1.7 kJ/mol)

isomer: relative enthalpy (kJ/mol)
C1CC([C@H]2COCO2)C1: 25.2
CC1(C2CC2)OCCO1: 4.4
CC(C)(C)C(=O)[C@H]1CO1: 0.0

C11H11NO (±1 kJ/mol)

N#C/C=C/c1cccc(CCO)c1: 1.2
N#C/C=C\c1cccc(CCO)c1: 0.0

C4H8N2O2 (±0.8 kJ/mol)

CO/C=N\CC(N)=O: 11.5
CO/C=N/CC(N)=O: 0.0

C6H13NS (±0.8 kJ/mol)

CS[C@H]1CC[C@@H](N)C1: 3.0
CS[C@H]1CC[C@H](N)C1: 0.0

C14H16 (±1 kJ/mol)

C=C(C)/C=C\C(=C)Cc1ccccc1: 25.1
C=C(C)/C=C/C(=C)Cc1ccccc1: 0.0

C6H7ClS (±0.8 kJ/mol)

S/C=C/C=C\C=C\Cl: 8.1
S/C=C/C=C\C=C/Cl: 6.6
S/C=C/C=C/C=C/Cl: 2.5
S/C=C/C=C/C=C\Cl: 0.0

C14H28BrNSi (±1.1 kJ/mol)

C[Si](C)(C)[C@]1(Br)CC[C@@H](CN)[C@H]2CCCC[C@@H]21: 8.3
C[Si](C)(C)[C@]1(Br)CC[C@H](CN)[C@@H]2CCCC[C@@H]21: 6.6
C[Si](C)(C)[C@]1(Br)CC[C@H](CN)[C@H]2CCCC[C@H]21: 3.8
C[Si](C)(C)[C@]1(Br)CC[C@@H](CN)[C@H]2CCCC[C@H]21: 0.0

C15H20N3PS (±4 kJ/mol)

CSc1nc(P(C)C)ccc1CCCc1cccnn1: 88.4
C=C[C@H]1Cc2nc3nn(C(C)C)c(P(C)C)c3cc2S1: 64.0
CP(C)c1cccc2ncc(CC[C@H]3CSCN3)nc12: 0.0